Interaction energies (calculated, gas phase, molecules kept rigid in the shapes that they have in contact, zero with the same shapes far apart, from a machine-learned potential, ±0.004 eV)

**C=C(C)[N+](=O)[O-] and CC(C)=O (acetone), N···C**

| distance (Å) | energy (eV) |
| --- | --- |
| 2.72 | -0.128 |
| 2.92 | -0.259 |
| 3.12 | -0.289 |
| 3.32 | -0.273 |
| 3.52 | -0.241 |
| 3.82 | -0.188 |
| 4.12 | -0.144 |
| 4.62 | -0.093 |
| 5.12 | -0.062 |
| 6.12 | -0.032 |
| 7.12 | -0.019 |
| 9.12 | -0.008 |

**Br[C@@H]1C=CC1 and CC#N (acetonitrile), Br···C**

| distance (Å) | energy (eV) |
| --- | --- |
| 3.28 | -0.114 |
| 3.48 | -0.178 |
| 3.68 | -0.192 |
| 3.88 | -0.183 |
| 4.08 | -0.165 |
| 4.38 | -0.133 |
| 4.68 | -0.105 |
| 5.18 | -0.071 |
| 5.68 | -0.049 |
| 6.68 | -0.025 |
| 7.68 | -0.014 |
| 9.68 | -0.006 |